Electron affinities of radicals, computed (gas phase, 298.15 K, machine-learned potential, ±0.02 eV)

| radical | anion | electron affinity (eV) |
| --- | --- | --- |
| CC[CH]S(=O)(=O)NCSC | CC[CH-]S(=O)(=O)NCSC | 2.115 |
| [CH2]S(=O)(=O)c1ccccc1C(=O)OC | [CH2-]S(=O)(=O)c1ccccc1C(=O)OC | 2.497 |
| CS(=O)(=O)C[CH]C(=O)O | CS(=O)(=O)C[CH-]C(=O)O | 2.625 |
| CS(=O)(=O)[CH]CC(=O)O | CS(=O)(=O)[CH-]CC(=O)O | 2.724 |
| N=C([CH]C(=O)O)OCc1ccc(C(F)(F)F)cc1 | N=C([CH-]C(=O)O)OCc1ccc(C(F)(F)F)cc1 | 2.890 |
| [CH2]S(=O)(=O)CCC(=O)O | [CH2-]S(=O)(=O)CCC(=O)O | 2.906 |
| [O]CN1CCC(Cl)C1O | [O-]CN1CCC(Cl)C1O | 2.986 |
| [O]C1C(Cl)CCN1CO | [O-]C1C(Cl)CCN1CO | 3.096 |
| CCCS(=O)(=O)[N]CSC | CCCS(=O)(=O)[N-]CSC | 3.212 |
| CS(=O)(=O)CCC([O])=O | CS(=O)(=O)CCC(=O)[O-] | 4.101 |
| N=C(CC([O])=O)OCc1ccc(C(F)(F)F)cc1 | N=C(CC(=O)[O-])OCc1ccc(C(F)(F)F)cc1 | 4.105 |